**Tautomeric equilibria (calculated, gas phase, 298.15 K, ±0.02 eV)**

{"tautomer_a": "C#CCCC(=O)OC(=O)CCC(C)=O", "tautomer_b": "C#CCC=C(O)OC(=O)CCC(C)=O", "delta_h_a_to_b_ev": 0.751, "delta_g_a_to_b_ev": 0.784}
{"tautomer_a": "C#CCCC(=O)OC(=O)CCC(C)=O", "tautomer_b": "C#CCC=C(O)OC(O)=CC=C(C)O", "delta_h_a_to_b_ev": 2.179, "delta_g_a_to_b_ev": 2.209}
{"tautomer_a": "C#CCCC(=O)OC(=O)CCC(C)=O", "tautomer_b": "C#CCC=C(O)OC(O)=CCC(C)=O", "delta_h_a_to_b_ev": 1.744, "delta_g_a_to_b_ev": 1.805}
{"tautomer_a": "C#CCCC(=O)OC(=O)CCC(C)=O", "tautomer_b": "C#CCC=C(O)OC(O)=CCC(=C)O", "delta_h_a_to_b_ev": 2.417, "delta_g_a_to_b_ev": 2.453}
{"tautomer_a": "C#CCCC(=O)OC(=O)CCCl", "tautomer_b": "C#CCC=C(O)OC(=O)CCCl", "delta_h_a_to_b_ev": 0.729, "delta_g_a_to_b_ev": 0.731}
{"tautomer_a": "C#CCCC(=O)OC(=O)CCCl", "tautomer_b": "C#CCCC(=O)OC(O)=CCCl", "delta_h_a_to_b_ev": 0.674, "delta_g_a_to_b_ev": 0.674}
{"tautomer_a": "C#CCCC(=O)OC(=O)CCCl", "tautomer_b": "C#CCC=C(O)OC(O)=CCCl", "delta_h_a_to_b_ev": 1.834, "delta_g_a_to_b_ev": 1.821}
{"tautomer_a": "C#CCCC(=O)OC(=O)Cc1ccncc1", "tautomer_b": "C#CCC=C(O)OC(=O)Cc1ccncc1", "delta_h_a_to_b_ev": 0.799, "delta_g_a_to_b_ev": 0.783}
{"tautomer_a": "C#CCCC(=O)OC(=O)Cc1ccncc1", "tautomer_b": "C#CCCC(=O)OC(O)=Cc1ccncc1", "delta_h_a_to_b_ev": 0.597, "delta_g_a_to_b_ev": 0.593}
{"tautomer_a": "C#CCCC(=O)OC(=O)Cc1ccncc1", "tautomer_b": "C#CCCC(=O)OC(=O)C=C1C=CNC=C1", "delta_h_a_to_b_ev": 0.452, "delta_g_a_to_b_ev": 0.415}
{"tautomer_a": "C#CCCC(=O)OC(=O)Cc1ccncc1", "tautomer_b": "C#CCC=C(O)OC(O)=Cc1ccncc1", "delta_h_a_to_b_ev": 1.698, "delta_g_a_to_b_ev": 1.670}
{"tautomer_a": "C=C(C)CC(=O)OC(=O)CCC#N", "tautomer_b": "C=C(C)CC(=O)OC(O)=CCC#N", "delta_h_a_to_b_ev": 0.731, "delta_g_a_to_b_ev": 0.761}
{"tautomer_a": "C=C(C)CC(=O)OC(=O)CCC#N", "tautomer_b": "C=C(C)C=C(O)OC(=O)CCC#N", "delta_h_a_to_b_ev": 0.621, "delta_g_a_to_b_ev": 0.669}
{"tautomer_a": "C=C(C)CC(=O)OC(=O)CCC#N", "tautomer_b": "C=C(C)C=C(O)OC(O)=CCC#N", "delta_h_a_to_b_ev": 1.680, "delta_g_a_to_b_ev": 1.709}
{"tautomer_a": "C=C(C)CC(=O)OC(C)=O", "tautomer_b": "C=C(C)C=C(O)OC(C)=O", "delta_h_a_to_b_ev": 0.564, "delta_g_a_to_b_ev": 0.580}
{"tautomer_a": "C=C(C)CC(=O)OC(C)=O", "tautomer_b": "C=C(C)C=C(O)OC(=C)O", "delta_h_a_to_b_ev": 1.709, "delta_g_a_to_b_ev": 1.747}
{"tautomer_a": "C=C(C)CC(=O)OC(C)=O", "tautomer_b": "C=C(C)CC(=O)OC(=C)O", "delta_h_a_to_b_ev": 0.783, "delta_g_a_to_b_ev": 0.813}
{"tautomer_a": "C=CCC(=O)OC(=O)CC(C)(C)C", "tautomer_b": "C=CC=C(O)OC(O)=CC(C)(C)C", "delta_h_a_to_b_ev": 1.674, "delta_g_a_to_b_ev": 1.686}
{"tautomer_a": "C=CCC(=O)OC(=O)CC(C)(C)C", "tautomer_b": "C=CCC(=O)OC(O)=CC(C)(C)C", "delta_h_a_to_b_ev": 0.770, "delta_g_a_to_b_ev": 0.775}
{"tautomer_a": "C=CCC(=O)OC(=O)CC(C)(C)C", "tautomer_b": "C=CC=C(O)OC(=O)CC(C)(C)C", "delta_h_a_to_b_ev": 0.476, "delta_g_a_to_b_ev": 0.506}
{"tautomer_a": "C=CCC(=O)OC(=O)Cc1ccc(C#N)cc1", "tautomer_b": "C=CC=C(O)OC(=O)Cc1ccc(C#N)cc1", "delta_h_a_to_b_ev": 0.573, "delta_g_a_to_b_ev": 0.589}
{"tautomer_a": "C=CCC(=O)OC(=O)Cc1ccc(C#N)cc1", "tautomer_b": "C=CCC(=O)OC(O)=Cc1ccc(C#N)cc1", "delta_h_a_to_b_ev": 0.583, "delta_g_a_to_b_ev": 0.586}
{"tautomer_a": "C=CCC(=O)OC(=O)Cc1ccc(C#N)cc1", "tautomer_b": "C=CC=C(O)OC(O)=Cc1ccc(C#N)cc1", "delta_h_a_to_b_ev": 1.473, "delta_g_a_to_b_ev": 1.486}
{"tautomer_a": "C=CCC(=O)OC(C)=O", "tautomer_b": "C=CCC(=O)OC(=C)O", "delta_h_a_to_b_ev": 0.787, "delta_g_a_to_b_ev": 0.816}
{"tautomer_a": "C=CCC(=O)OC(C)=O", "tautomer_b": "C=CC=C(O)OC(C)=O", "delta_h_a_to_b_ev": 0.532, "delta_g_a_to_b_ev": 0.547}
{"tautomer_a": "C=CCC(=O)OC(C)=O", "tautomer_b": "C=CC=C(O)OC(=C)O", "delta_h_a_to_b_ev": 1.700, "delta_g_a_to_b_ev": 1.720}